Computed enthalpies of isomers (gas phase, 298.15 K, ±0.018 eV)

C5H5NOS

isomer: ΔH relative to the lowest isomer listed (eV)
C#C[C@@H]1C(=O)N[C@@H]1S: 2.373
O=c1cc(S)cc[nH]1: 0.000

C9H14O

C#CC[C@@H]1CC[C@H]1CCO: 1.979
CC(=O)[C@@H]1CC[C@@H]2CC[C@@H]21: 0.000
C1C[C@@H]2C[C@H]3CCO[C@@]23C1: 0.243
C=C(C)[C@@H]1C[C@@H]1/C=C/CO: 1.429
C=C(C)C[C@@H](C#CC)CO: 1.548